Acidities (calculated, gas phase, 298.15 K, ±0.02 eV):

**CSCCCCC#N**

| ion formed | atom | deprotonation enthalpy (eV) |
| --- | --- | --- |
| CSCCC[CH-]C#N | C | 16.071 |

**CSCCCCC(=O)OO**

| ion formed | atom | deprotonation enthalpy (eV) |
| --- | --- | --- |
| CSCCCCC(=O)O[O-] | O | 15.245 |
| CSCCC[CH-]C(=O)OO | C | 15.489 |

**CSCCCCC(N)=O**

| ion formed | atom | deprotonation enthalpy (eV) |
| --- | --- | --- |
| CSCCCCC([NH-])=O | N | 15.487 |
| CSCCC[CH-]C(N)=O | C | 16.008 |

**CSCCCCC=O**

| ion formed | atom | deprotonation enthalpy (eV) |
| --- | --- | --- |
| CSCCC[CH-]C=O | C | 15.591 |

**CSCCCCNC(C)=O**

| ion formed | atom | deprotonation enthalpy (eV) |
| --- | --- | --- |
| CSCCCC[N-]C(C)=O | N | 15.391 |
| [CH2-]C(=O)NCCCCSC | C | 16.195 |

**CSCCCCOC(C)=O**

| ion formed | atom | deprotonation enthalpy (eV) |
| --- | --- | --- |
| [CH2-]C(=O)OCCCCSC | C | 15.773 |

**CSCCCCS**

| ion formed | atom | deprotonation enthalpy (eV) |
| --- | --- | --- |
| CSCCCC[S-] | S | 15.138 |

**CSCCCCS(C)(=O)=O**

| ion formed | atom | deprotonation enthalpy (eV) |
| --- | --- | --- |
| [CH2-]S(=O)(=O)CCCCSC | C | 15.792 |
| CSCCC[CH-]S(C)(=O)=O | C | 15.850 |